## Reaction enthalpies from bond strengths (calculated, gas phase, 298.15 K, bond dissociation enthalpies in kcal/mol, from a machine-learned potential, ±0.5 kcal/mol)

NCC1CN(Cl)CCO1 + O -> NCO + ClN1CCOCC1
Broken: C-C in NCC1CN(Cl)CCO1 82.7, O-H in O 118.6
Formed: C-O in NCO 92.4, C-H in ClN1CCOCC1 97.3
ΔH = 201.3 - 189.7 = 11.6 kcal/mol

NC(=O)c1ccoc1 + BrBr -> Br + NC(=O)c1cocc1Br
Broken: H-C in NC(=O)c1ccoc1 119.4, Br-Br in BrBr 46.0
Formed: H-Br in Br 87.2, C-Br in NC(=O)c1cocc1Br 86.1
ΔH = 165.4 - 173.3 = -7.9 kcal/mol

CC(=O)Oc1cccc(C(=O)OC[N+](=O)[O-])c1 + C -> CC(=O)Oc1cccc(C(C)=O)c1 + O=[N+]([O-])CO
Broken: C-O in CC(=O)Oc1cccc(C(=O)OC[N+](=O)[O-])c1 99.4, C-H in C 104.7
Formed: C-C in CC(=O)Oc1cccc(C(C)=O)c1 85.4, O-H in O=[N+]([O-])CO 108.4
ΔH = 204.1 - 193.8 = 10.3 kcal/mol

NC(=O)C=CCc1ccccc1 + [H][H] -> c1ccccc1 + CC=CC(N)=O
Broken: C-C in NC(=O)C=CCc1ccccc1 87.1, H-H in [H][H] 104.1
Formed: C-H in c1ccccc1 112.6, C-H in CC=CC(N)=O 85.9
ΔH = 191.2 - 198.5 = -7.3 kcal/mol